Isomers of C16H28N6O2 (calculated, isolated molecules, 298.15 K, ±0.3 kcal/mol)

| isomer | ΔH relative to the lowest isomer listed (kcal/mol) |
| --- | --- |
| C[C@H](C/C=C/[C@@H]1C[C@H]2CC[C@H](CCO)[C@@H]2CN1)N(N)c1nnon1 | 0.0 |
| C[C@H](C/C=C/[C@H]1C[C@@H]2CC[C@H](CCO)[C@H]2CN1)N(N)c1nnon1 | 0.2 |
| C[C@H](C/C=C/[C@H]1C[C@@H]2CC[C@H](CCO)[C@@H]2CN1)N(N)c1nnon1 | 1.4 |
| C[C@H](C/C=C\[C@H]1C[C@H]2CC[C@@H](CCO)[C@H]2CN1)N(N)c1nnon1 | 6.8 |